Computed geometry (gas phase, Å, at the energy minimum)

28
C9H8N8O2S
N -0.4114 1.8524 1.5685
C -1.1699 -0.8385 -2.9483
C 2.5477 0.0152 2.6231
N -0.5629 -0.4018 -0.1053
C 1.4458 -1.2661 0.8754
H -2.1294 2.4809 0.6355
N 0.6059 -0.4382 -4.0315
H 0.9671 2.8365 3.1397
N 1.5730 2.0861 3.4269
H -2.9227 1.3303 -1.3672
H 2.4633 2.3757 3.7891
C 2.4732 -1.1032 1.7751
O -2.8108 -1.9936 -1.4246
N -0.5554 0.1192 -3.5969
H 3.3653 0.1012 3.3257
C 0.5191 0.8623 1.6405
N 0.6925 -1.6770 -3.6652
C 1.5823 1.0030 2.5781
H 1.3821 -2.1234 0.2225
C 0.4529 -0.2735 0.8003
O -3.7094 -0.2933 -3.0006
N -2.5070 0.4694 -1.0437
H 3.2483 -1.8537 1.8395
S -2.7105 -0.7537 -2.1062
C -1.4412 0.5565 -0.1352
N -0.4232 -1.9450 -2.9817
H -0.5886 -2.8327 -2.5370
C -1.3759 1.7050 0.7034
SMILES: Nc1cccc2nc(NS(=O)(=O)c3nnn[nH]3)cnc12

26
C11H12N2O
H -0.0242 1.3317 2.9657
C 1.5004 1.4008 -0.0729
N 1.3576 1.1092 -1.3430
C 1.9093 0.4125 3.0201
H -2.2824 -1.7007 0.6128
C -0.4564 0.2183 0.5965
H 1.2929 2.3805 2.4385
C -0.9497 -0.7058 -3.4792
H -3.2789 -2.1239 -0.6365
H -2.6969 -1.8272 -2.8832
H -1.0907 -0.9323 -4.5266
C 0.1191 0.0521 -3.0793
C -1.7337 -0.9541 -1.1982
H 2.3588 2.0143 0.1835
O 1.4355 -0.9210 3.0635
H 2.8602 0.4681 2.4814
H -1.1693 -0.0853 1.3526
C 0.8979 1.3637 2.3850
C -0.6466 -0.1432 -0.7571
H 2.0902 0.6990 4.0537
C 0.6168 0.9936 0.9585
H 1.3040 -1.2132 2.1579
N -2.6740 -1.4083 -0.2678
C -1.8711 -1.2160 -2.5426
C 0.2876 0.3435 -1.7066
H 0.8439 0.4437 -3.7768
SMILES: Nc1cccc2ncc(CCO)cc12

35
C14H16FN3O
F -0.3079 3.1578 -0.2881
C 2.9093 2.6557 0.8699
C 0.4374 2.0112 -0.5629
C -2.1605 -0.4468 1.9407
C 1.6386 2.2611 1.6195
C 1.6888 2.4156 -1.3166
H 3.5089 3.3257 1.4858
H 0.2282 -2.8644 -2.7968
H -1.4151 -4.6306 -2.2222
N -2.8743 -1.5110 1.7244
C -1.3487 -2.0032 -0.0799
H -0.2008 1.3584 -1.1564
H 1.3504 0.4304 0.5214
H 3.4936 3.5509 -1.0094
C -1.0142 -0.1271 1.1437
O -0.3747 0.9993 1.4945
C -2.4814 -2.3271 0.6920
C -3.2307 -3.4836 0.4052
C -2.8404 -4.2858 -0.6401
H 3.5149 1.7619 0.6923
H -2.4429 0.2192 2.7458
H 2.2283 1.5046 -1.5910
H 2.0605 4.2592 -0.2845
H -3.4073 -5.1744 -0.8784
H 0.4935 -1.5836 -1.7381
N 0.2080 -2.5432 -1.8446
C -0.9516 -2.8499 -1.1473
C 2.5790 3.3161 -0.4648
N -0.6131 -0.8713 0.1587
H 1.0525 3.1477 1.8644
H -4.0949 -3.7049 1.0133
H 1.8760 1.7497 2.5517
H 1.3977 2.9122 -2.2418
C -1.7077 -3.9753 -1.4124
C 0.8007 1.3455 0.7522
SMILES: Nc1cccc2ncc(O[C@@H]3CCCC[C@@H]3F)nc12

29
C10H6F3N7O3
C 2.2129 -0.6658 -2.0271
O -0.2716 2.2899 3.3729
N 0.6278 1.1586 -1.5799
N 0.6599 3.1720 4.0547
C 2.6163 -2.0306 -1.8290
C -1.5924 0.9520 1.2330
O -1.2012 -2.2025 0.4952
N 1.3779 2.8385 2.0210
C -3.2051 -0.2154 -0.1632
N 1.5587 3.4381 3.2380
H 3.5560 -2.3434 -2.2610
C -0.9296 -1.0180 -0.0708
H 2.1797 -3.9517 -0.9826
H 1.2672 1.7377 -2.1047
C 1.0418 -0.1877 -1.5212
O -2.4444 1.3207 1.9843
H -0.3062 1.2596 -1.9559
F -3.8691 -0.8848 0.7640
N -0.2183 -3.1248 0.1660
N -1.8305 0.0267 0.1714
N -0.2733 1.3707 1.2223
H 2.8596 -0.0076 -2.5914
C 0.6462 -2.4518 -0.5766
F -3.2365 -0.9278 -1.2857
F -3.8243 0.9338 -0.3764
C 0.2370 -1.0999 -0.7757
C 1.8695 -2.9294 -1.1314
H 0.2252 1.3706 0.3270
C 0.2671 2.1722 2.1828
SMILES: Nc1cccc2noc(N(C(=O)Nc3nnno3)C(F)(F)F)c12

23
C9H8F3NO2
H 0.8514 3.8896 1.1379
C 1.5982 1.1132 -0.6752
H -0.3964 -3.0495 -0.4566
O 1.3694 -1.6745 -1.3352
H -0.9525 0.0329 1.3159
F -2.8784 -1.9225 1.4789
C -2.8619 -2.0927 0.1484
N 2.4477 0.7320 -1.6630
C -0.2192 0.7016 0.8911
C 1.6420 2.4385 -0.1989
F -3.9493 -1.5411 -0.3519
C 0.6415 0.2278 -0.1182
H -0.4834 -2.1285 1.0711
H 3.1795 1.3575 -1.9370
H -0.8241 2.3368 2.1282
C 0.7875 2.8675 0.7914
O -1.7957 -1.5181 -0.4217
H 2.3685 3.1181 -0.6251
F -2.9135 -3.4104 -0.0658
C -0.1554 1.9975 1.3519
H 2.5068 -0.2462 -1.8894
C -0.5323 -2.0658 -0.0168
C 0.5695 -1.1636 -0.5600
SMILES: Nc1ccccc1C(=O)COC(F)(F)F

23
C9H8N4O2
N 0.5857 2.3011 1.3062
C 1.7541 -2.2798 -0.7129
H -1.6629 3.5937 1.0103
C -0.5390 1.7921 0.7101
H -3.6943 2.7737 -0.0940
C -0.5700 0.4983 0.1472
C 0.6231 -0.3717 0.2391
H 0.0653 -1.4174 -1.4560
H 0.4559 3.1167 1.8759
N 1.7715 -3.2514 -1.6802
C -1.6863 2.5954 0.5931
H -3.7663 0.4699 -1.0362
C -1.7452 0.0474 -0.4708
O 3.5202 -3.5107 -0.4373
C -2.8693 0.8441 -0.5668
O 1.5084 -0.2375 1.0772
N 0.7083 -1.3764 -0.6858
N 2.7940 -3.9786 -1.5378
H 3.2558 -1.9462 0.9104
H 1.2557 1.6231 1.6311
C -2.8261 2.1328 -0.0318
C 2.8561 -2.4535 0.0569
H -1.7949 -0.9653 -0.8482
SMILES: Nc1ccccc1C(=O)Nc1conn1